Calculated electron affinities of radicals (gas phase, 298.15 K, from a machine-learned potential, ±0.02 eV):

radical: anion; electron affinity (eV)
- [CH2]C(=O)C(=N)CC1CO1: [CH2-]C(=O)C(=N)CC1CO1; 2.491
- [NH]C(=O)c1cc(O)no1: [NH-]C(=O)c1cc(O)no1; 3.463
- NC(=O)c1cc([O])no1: NC(=O)c1cc([O-])no1; 3.106